## Calculated bond lengths and angles (gas phase, atoms numbered as in the SMILES, hydrogens last)

### C=Cc1cccc(C(=O)NCC(C)C)c1

bond	length (Å)
C1=C2	1.336
C2-C3	1.469
C3:C4	1.400
C4:C5	1.386
C5:C6	1.393
C6:C7	1.392
C7-C8	1.498
C8=O9	1.221
C8-N10	1.358
N10-C11	1.449
C11-C12	1.527
C12-C13	1.522
C12-C14	1.522
C7:C15	1.393
C15:C3	1.394

angle	value (degrees)
C1-C2-C3	126.5
C2-C3-C4	122.9
C2-C3-C15	118.7
C4-C3-C15	118.4
C3-C4-C5	120.6
C4-C5-C6	120.4
C5-C6-C7	119.7
C6-C7-C8	123.2
C6-C7-C15	119.5
C8-C7-C15	117.3
C7-C8-O9	121.6
C7-C8-N10	116.0
O9-C8-N10	122.4
C8-N10-C11	120.8

### CCOC(=N)C[Si](C)(C)C

bond	length (Å)
C1-C2	1.508
C2-O3	1.432
O3-C4	1.348
C4=N5	1.273
C4-C6	1.493
C6-Si7	1.893
Si7-C8	1.864
Si7-C9	1.866
Si7-C10	1.867

angle	value (degrees)
C1-C2-O3	107.1
C2-O3-C4	115.9
O3-C4-N5	120.7
O3-C4-C6	110.8
N5-C4-C6	128.5
C4-C6-Si7	112.2
C6-Si7-C8	109.7
C6-Si7-C9	108.4
C6-Si7-C10	107.6
C8-Si7-C9	110.3
C8-Si7-C10	110.4
C9-Si7-C10	110.3

### CS[C@H]1C[C@@H](N)C[C@@H]1Cl

bond	length (Å)
C1-S2	1.800
S2-C3	1.805
C3-C4	1.542
C4-C5	1.528
C5-N6	1.458
C5-C7	1.523
C7-C8	1.519
C8-Cl9	1.805
C8-C3	1.545

angle	value (degrees)
C1-S2-C3	99.5
S2-C3-C4	108.9
S2-C3-C8	112.1
C4-C3-C8	105.5
C3-C4-C5	105.6
C4-C5-N6	111.6
C4-C5-C7	102.1
N6-C5-C7	111.9
C5-C7-C8	103.5
C7-C8-Cl9	110.3
C7-C8-C3	104.8
Cl9-C8-C3	110.0

### CS[C@]12SC[C@H](C#Cc3cnccn3)[C@H]1C[C@H]2C(C)=O

bond	length (Å)
C1-S2	1.801
S2-C3	1.793
C3-S4	1.817
S4-C5	1.810
C5-C6	1.538
C6-C7	1.461
C7#C8	1.208
C8-C9	1.430
C9:C10	1.400
C10:N11	1.329
N11:C12	1.334
C12:C13	1.390
C13:N14	1.332
C6-C15	1.530
C15-C16	1.544
C16-C17	1.536
C17-C18	1.512
C18-C19	1.503
C18=O20	1.212
C15-C3	1.564
C17-C3	1.570
N14:C9	1.341

angle	value (degrees)
C1-S2-C3	102.0
S2-C3-S4	112.3
S2-C3-C15	119.9
S2-C3-C17	110.5
S4-C3-C15	107.7
S4-C3-C17	115.8
C15-C3-C17	89.0
C3-S4-C5	92.7
S4-C5-C6	105.5
C5-C6-C7	111.4
C5-C6-C15	106.2
C7-C6-C15	110.8
C6-C7-C8	176.9
C7-C8-C9	179.1

### CS[C@]12SC[C@H](C#Cc3cnccn3)[C@H]1C[C@@H]2C(C)=O

bond	length (Å)
C1-S2	1.800
S2-C3	1.799
C3-S4	1.814
S4-C5	1.809
C5-C6	1.538
C6-C7	1.462
C7#C8	1.208
C8-C9	1.430
C9:C10	1.400
C10:N11	1.329
N11:C12	1.334
C12:C13	1.390
C13:N14	1.332
C6-C15	1.532
C15-C16	1.543
C16-C17	1.536
C17-C18	1.517
C18-C19	1.506
C18=O20	1.210
C15-C3	1.567
C17-C3	1.575
N14:C9	1.341

angle	value (degrees)
C1-S2-C3	100.6
S2-C3-S4	111.6
S2-C3-C15	118.1
S2-C3-C17	114.1
S4-C3-C15	108.1
S4-C3-C17	114.2
C15-C3-C17	88.9
C3-S4-C5	92.0
S4-C5-C6	105.4
C5-C6-C7	111.2
C5-C6-C15	106.4
C7-C6-C15	110.9
C6-C7-C8	177.0
C7-C8-C9	179.2